**Computed geometry (isolated molecules, Å, at the energy minimum)**

28
C12H14O2
H 1.183 -2.175 2.359
C -1.436 -1.215 -0.195
C 1.076 2.320 1.222
C -1.869 0.251 -0.007
H -0.747 -2.410 -1.871
H 1.125 3.188 -2.049
C 0.810 2.705 -1.135
H 0.368 -3.416 0.291
H 1.601 2.501 2.150
H -0.354 0.999 2.125
O -0.926 -1.538 2.177
C -0.474 -1.480 -1.372
C 0.626 -2.376 0.545
C -0.654 -1.711 1.011
O 1.629 -2.339 1.518
C 0.922 -1.619 -0.741
C -0.027 1.473 1.210
H 2.363 3.587 0.058
H 1.632 -2.135 -1.383
H 1.328 -0.640 -0.484
H -2.344 -1.817 -0.276
C -0.719 1.222 0.023
H -0.506 -0.688 -2.117
H -2.545 0.512 -0.822
H -0.837 1.697 -2.066
C -0.295 1.860 -1.143
H -2.433 0.314 0.924
C 1.503 2.932 0.049
SMILES: O=C1[C@@H](Cc2ccccc2)CC[C@H]1O

26
C11H12O3
C 2.211 -2.557 -1.799
H -2.273 2.493 1.569
C 0.535 -0.336 -1.935
H -1.044 0.088 2.961
H 2.858 -3.420 -1.738
C 1.774 -1.949 -0.633
C 0.940 -0.834 -0.703
H -3.693 0.427 1.113
C 1.827 -2.057 -3.041
C -2.157 1.405 1.691
H -0.160 0.486 -2.002
H 0.670 -0.565 -4.056
C 0.009 0.995 0.540
O -3.391 0.802 1.950
H 2.170 -2.531 -3.950
H 2.068 -2.317 0.340
H 1.117 1.182 2.389
C 0.199 1.558 1.948
O 0.578 -0.303 0.508
C 0.991 -0.952 -3.099
H 0.266 2.645 1.892
C -1.065 1.151 2.720
O -2.146 0.367 -0.476
H -1.207 1.715 3.638
C -1.521 0.887 0.415
H 0.444 1.622 -0.241
SMILES: O=C1[C@@H](O)CC[C@H]1Oc1ccccc1

27
C11H11NO4
O 0.968 -1.743 -5.020
C -0.339 0.875 0.669
H 1.312 1.339 -1.418
C -1.243 0.340 1.788
C 0.695 0.468 -1.585
N 0.154 -2.134 -4.196
H -1.062 0.548 3.973
O -0.561 -3.116 -4.335
H -0.691 1.877 0.394
O 1.584 1.693 3.677
C 0.982 1.149 1.392
C 0.800 0.864 2.871
C -0.212 0.067 -0.597
C 0.823 -0.250 -2.764
C -0.701 1.009 3.057
H -2.295 0.550 1.611
H 2.353 1.943 3.151
H -0.954 2.070 3.079
C -0.886 -1.790 -1.999
C 0.027 -1.370 -2.949
H 1.521 0.043 -3.532
C -0.999 -1.062 -0.820
H 1.066 -0.196 3.015
H -1.490 -2.664 -2.186
H -1.128 -0.741 1.878
H -1.717 -1.382 -0.079
O 1.993 1.612 0.923
SMILES: O=C1[C@@H](O)CC[C@@H]1c1ccc([N+](=O)[O-])cc1

27
C11H11NO4
O 4.560 -0.988 2.446
C 1.401 1.047 0.826
C -1.259 0.542 -1.929
O 4.077 -2.768 1.310
C -2.437 -0.291 -1.399
H 2.199 -2.603 -0.149
H -0.569 -0.034 -2.539
H 0.273 -1.443 -1.181
H -1.642 1.349 -2.554
H -3.174 -0.522 -2.165
C 2.739 -0.912 1.037
C -1.725 1.135 0.353
H -2.094 -1.227 -0.955
C 2.478 0.398 1.409
C -0.591 1.147 -0.682
H 1.176 2.066 1.109
C 0.885 -0.918 -0.461
C -2.987 0.596 -0.294
H 3.109 0.884 2.136
H -3.495 1.457 -0.755
C 1.961 -1.584 0.111
O -3.822 -0.043 0.626
C 0.596 0.402 -0.117
N 3.879 -1.609 1.644
O -1.644 1.423 1.521
H -0.294 2.184 -0.842
H -3.601 0.315 1.494
SMILES: O=C1[C@H](O)CC[C@@H]1c1ccc([N+](=O)[O-])cc1

25
C11H12O2
C -0.162 2.175 -0.256
H -2.290 -1.736 0.763
H -0.645 -2.018 2.731
C 0.197 0.248 -1.641
C 0.832 1.049 -2.586
C 0.474 2.974 -1.197
H -1.818 0.542 1.004
H 0.104 -0.812 -1.830
H -0.497 -3.408 0.719
O 0.673 0.562 2.329
C 0.016 -0.266 1.749
H -0.540 2.614 0.657
H 1.218 0.602 -3.492
H 1.465 3.034 -3.103
H 0.578 4.035 -1.017
C -0.312 0.803 -0.469
C -0.226 -2.357 0.658
O 1.404 -2.103 2.497
H 0.629 -2.257 -0.013
C 0.142 -1.758 2.005
H 1.773 -1.300 2.884
C -1.390 -1.458 0.213
C -0.977 -0.029 0.606
C 0.972 2.413 -2.368
H -1.621 -1.551 -0.845
SMILES: O=C1[C@H](O)CC[C@@H]1c1ccccc1